Computed molecules in contact (isolated molecules, best geometry found, against the relaxed molecules far apart, ±0.4 kJ/mol):

pair,binding energy (kJ/mol)
CC(=O)OCF with methanol (CO),26.4
c1cnoc1 with ammonia (N),17.4